Bond dissociation enthalpies (computed, gas phase, 298.15 K, ±1.9 kJ/mol):

**O=C(O)c1csnn1**

bond	radicals formed	bond dissociation enthalpy (kJ/mol)
C-C	O=[C]O + [c]1csnn1	452
C-O	O=[C]c1csnn1 + hydroxyl radical, [OH]	461
O-H	[O]C(=O)c1csnn1 + hydrogen atom, [H]	467
C-H	O=C(O)c1[c]snn1 + hydrogen atom, [H]	506

**FC(F)(F)OC=CP**

bond	radicals formed	bond dissociation enthalpy (kJ/mol)
C-O	F[C](F)F + [O]C=CP	316
P-H	FC(F)(F)OC=C[PH] + hydrogen atom, [H]	318
C-P	[CH]=COC(F)(F)F + [PH2]	358
C-H	FC(F)(F)OC=[C]P + hydrogen atom, [H]	447
C-O	[O]C(F)(F)F + [CH]=CP	453
C-H	FC(F)(F)O[C]=CP + hydrogen atom, [H]	466
C-F	fluorine atom, [F] + F[C](F)OC=CP	535